## Computed geometry and vibrations of O=CCNc1cccc(C(=O)O)c1, C9H9NO3 (gas phase, Å, at the energy minimum)

Harmonic vibrations (cm^-1): 42, 59, 78, 100, 158, 183, 226, 246, 252, 378, 413, 430, 485, 510, 530, 595, 611, 643, 696, 702, 751, 771, 787, 821, 886, 920, 922, 975, 995, 1012, 1091, 1095, 1118, 1183, 1185, 1209, 1250, 1288, 1325, 1358, 1374, 1395, 1412, 1471, 1488, 1513, 1555, 1642, 1658, 1784, 1799, 2956, 2971, 3017, 3174, 3199, 3223, 3224, 3593, 3780
Zero-point energy: 4.619 eV
Entropy at 298.15 K (vibrations below 60 cm^-1 counted as 60): 454.0 J/(mol K)
Rotational constants (GHz): 1.604, 0.405, 0.325

22
C9H9NO3
O -1.8107 1.2132 -3.8325
C -0.7905 1.6882 -3.3985
C -0.2392 1.3628 -2.0390
N -1.1571 0.5438 -1.3121
C -0.7546 -0.1778 -0.2038
C -1.5678 -1.2118 0.2824
C -1.2076 -1.9229 1.4147
C -0.0308 -1.6264 2.0945
C 0.7789 -0.6035 1.6154
C 2.0280 -0.3031 2.3565
O 2.3905 -0.8693 3.3566
O 2.7511 0.6927 1.7967
C 0.4285 0.1204 0.4746
H -0.1888 2.3916 -3.9957
H 0.7383 0.8827 -2.1997
H -0.0312 2.3093 -1.5274
H -1.8692 0.1289 -1.8921
H -2.4872 -1.4474 -0.2381
H -1.8505 -2.7157 1.7697
H 0.2674 -2.1673 2.9795
H 3.5264 0.7975 2.3613
H 1.0763 0.9142 0.1371